## Calculated geometry (gas phase, Å, at the energy minimum)

### C=Cc1ccc([C@@](O)(Cl)CN[C@H]2SNC[C@H]2CO)c(N)c1, C14H20ClN3O2S

41
C=Cc1ccc([C@@](O)(Cl)CN[C@H]2SNC[C@H]2CO)c(N)c1 C14H20ClN3O2S
H -2.752 -2.886 5.113
N 3.923 0.601 -2.932
C 1.572 2.642 -3.491
C -1.939 -1.205 3.283
C -1.559 -0.317 2.274
H 0.923 0.855 -3.379
N 0.752 1.259 -1.272
S 3.257 0.128 -1.429
C -2.401 -2.926 1.685
C -2.025 -2.062 0.675
H -1.352 1.195 3.584
H 0.217 2.124 -1.256
C -1.589 -0.760 0.940
C 2.600 2.566 -2.364
H -1.413 1.686 2.000
H 4.758 2.357 -2.206
H 2.712 3.573 -1.953
H -0.763 -0.123 -2.047
H -2.058 -2.391 -0.351
O 1.315 1.381 -4.087
Cl -2.102 1.685 -0.250
C -2.998 -4.678 4.077
H 3.270 0.333 -3.662
H -2.970 -5.226 3.145
H 0.928 -0.438 -0.081
H -3.258 -5.232 4.966
C 0.355 0.492 -0.094
N -1.115 0.960 2.634
H 0.530 1.021 0.845
H 2.430 2.031 -0.252
H 1.963 3.283 -4.280
C 3.958 2.061 -2.884
C 2.178 1.602 -1.227
H 4.174 2.453 -3.879
H 0.641 3.096 -3.139
C -2.351 -2.507 3.018
H -2.738 -3.921 1.434
C -1.107 0.079 -0.211
O -1.334 -0.558 -1.401
H -1.911 -0.860 4.310
C -2.720 -3.373 4.145

Rotational constants (GHz): 0.555, 0.119, 0.111

### C=C[C@@H](C)C[C@@H](C=C)C(C)C, C11H20

31
C=C[C@@H](C)C[C@@H](C=C)C(C)C C11H20
H -1.333 2.792 -1.195
H -0.873 -0.167 3.933
H 1.530 -3.308 0.284
H -2.592 0.495 -1.366
H 0.876 0.012 3.360
H 0.202 0.555 -2.593
C 0.804 -3.022 1.046
C 0.135 -1.031 -0.315
C 1.597 1.994 0.790
H 0.832 -1.402 -1.075
H 1.557 -1.027 1.301
H 2.582 2.417 0.928
H -0.137 -3.529 0.820
H -1.031 2.704 -2.931
C -0.522 0.901 -1.846
C 0.012 0.490 -0.458
H 1.156 -3.382 2.011
C -1.873 0.262 -2.154
H -0.829 -1.501 -0.520
H -2.269 0.652 -3.091
C -0.115 -0.389 3.195
C -0.386 -1.130 2.122
C 1.342 1.130 -0.192
C 0.605 -1.507 1.062
H -1.394 -1.514 1.984
C -0.643 2.417 -1.954
H -1.813 -0.820 -2.249
H 0.314 2.912 -1.804
H 2.146 0.844 -0.867
H 0.821 2.295 1.481
H -0.699 0.856 0.292

Rotational constants (GHz): 1.406, 0.688, 0.574

### C=C[C@@H](C)C[C@H](C=C)C(C)C, C11H20

31
C=C[C@@H](C)C[C@H](C=C)C(C)C C11H20
H 1.327 -1.115 1.234
H 0.176 -3.196 1.694
H -2.580 -0.413 0.057
H 1.575 -2.645 -1.688
C 1.269 -1.851 -2.370
C 0.509 -1.428 0.591
C 1.235 -0.508 -1.651
H -0.897 2.037 3.543
C -1.309 2.429 1.516
H -1.030 0.362 1.839
C -0.118 -2.573 0.860
H 3.325 -0.091 -1.991
H -0.942 -2.917 0.248
C -0.095 0.909 -0.015
H -1.171 3.811 3.104
C -2.584 0.626 0.385
C 0.162 -0.507 -0.540
H 3.007 -0.901 -0.463
H 2.650 0.819 -0.645
H -3.386 0.747 1.111
C -1.116 2.780 2.787
C 2.631 -0.145 -1.153
H 1.975 -1.829 -3.201
H -0.756 -0.880 -1.002
H 0.287 -2.111 -2.767
H 0.925 0.255 -2.372
C -1.242 1.025 0.996
H -0.305 1.569 -0.864
H -1.528 3.199 0.781
H 0.814 1.289 0.458
H -2.811 1.254 -0.479

Rotational constants (GHz): 1.637, 0.576, 0.525